Reaction energies, calculated (gas phase, 298.15 K, machine-learned potential, ±0.6 kcal/mol)

| reaction | reaction enthalpy (kcal/mol) | Gibbs energy of reaction (kcal/mol) |
| --- | --- | --- |
| O=C(O)CC1CN1B(O)O + CN ⇌ CNC(=O)CC1CN1B(O)O + O | -7.3 | -6.6 |
| O=C(O)CC1CN1B(O)O + C ⇌ CC(=O)O + CC1CN1B(O)O | 6.3 | 2.7 |
| O=CC1CN1C1CCC1 + C ⇌ C=O + CC1CN1C1CCC1 | 10.6 | 9.4 |
| O=CC1CN1C1CCC1 + O ⇌ OC(O)C1CN1C1CCC1 | -9.1 | 2.6 |
| O=CC1CN1CF + OO ⇌ O=C(O)C1CN1CF + O | -86.8 | -85.1 |
| O=CC1CN1CF + ClCl ⇌ O=CC1C(Cl)N1CF + Cl | -27.4 | -27.1 |
| O=CN1CC1c1ccc(Cl)cc1 + ClCl ⇌ O=CN1C(Cl)C1c1ccc(Cl)cc1 + Cl | -27.7 | -26.9 |
| O=CN1CC1c1ccc(Cl)cc1 + ClCl ⇌ O=CN1CC1c1ccc(Cl)c(Cl)c1 + Cl | -26.7 | -25.9 |